A distorted molecule: computed positions (Å), displacements from the relaxed shape (Å), forces (kcal/mol/Å, ±0.2) and work on the way back, half of force times distance (kcal/mol); atoms in the order of the SMILES, hydrogens last

CC(C)(C)CC=[N+]=[N-]

20
positions, displacements, forces, work
C -1.095 0.602 -0.859 0.000 0.000 0.000 -0.5 7.7 -7.2 0.0
C 0.284 0.119 -0.422 0.000 0.000 0.000 -13.9 11.3 -10.6 0.0
C 1.089 1.287 0.137 0.000 0.000 0.000 -0.4 -1.3 1.4 0.0
C 1.020 -0.481 -1.618 0.000 0.000 0.000 -0.9 -1.0 2.0 0.0
C 0.040 -0.947 0.619 -0.100 0.037 -0.025 105.1 -27.0 23.4 6.0
C -0.540 -0.571 1.916 0.000 0.000 0.000 -18.4 4.8 6.6 0.0
N -1.810 -0.780 2.064 0.000 0.000 0.000 -9.5 3.0 6.4 0.0
N -2.929 -0.988 2.164 0.000 0.000 0.000 2.4 -0.9 0.0 0.0
H -1.648 1.023 -0.019 0.000 0.000 0.000 0.2 0.1 0.0 0.0
H -1.004 1.375 -1.623 0.000 0.000 0.000 -1.6 0.5 -0.4 0.0
H -1.682 -0.218 -1.277 0.000 0.000 0.000 0.2 -0.2 0.0 0.0
H 1.227 2.055 -0.626 0.000 0.000 0.000 -0.4 -0.8 0.2 0.0
H 0.579 1.746 0.985 0.000 0.000 0.000 0.0 0.2 -0.1 0.0
H 2.076 0.959 0.467 0.000 0.000 0.000 -0.1 -0.4 0.1 0.0
H 1.148 0.263 -2.406 0.000 0.000 0.000 -0.6 -0.1 1.0 0.0
H 2.009 -0.838 -1.328 0.000 0.000 0.000 0.2 -0.4 0.4 0.0
H 0.464 -1.322 -2.036 0.000 0.000 0.000 0.1 -0.2 -0.1 0.0
H 1.135 -1.358 0.896 0.000 0.000 0.000 -46.4 16.3 -11.9 0.0
H -0.407 -1.823 0.207 0.000 0.000 0.000 -17.6 -10.6 -9.0 0.0
H -0.058 -0.066 2.736 0.000 0.000 0.000 2.1 -1.2 -2.4 0.0

Sum of the work: 6.0 kcal/mol. Energy above the relaxed shape: 6.5 kcal/mol